Computed enthalpies of homolysis of C=COC(C)C=Cc1ccc(C#N)cc1 (gas phase, 298.15 K, from a machine-learned potential, ±3 kJ/mol)

| bond | radicals formed | enthalpy of homolysis (kJ/mol) |
| --- | --- | --- |
| C-C | C=COC(C)C=Cc1cc[c]cc1 + [C]#N | 562 |
| C-C | [CH]=CC(C)OC=C + N#Cc1cc[c]cc1 | 491 |
| C-H | C=COC(C)C=Cc1c[c]c(C#N)cc1 + [H] (hydrogen atom) | 479 |
| C-H | C=COC(C)C=Cc1[c]cc(C#N)cc1 + [H] (hydrogen atom) | 473 |
| C-H | [CH]=COC(C)C=Cc1ccc(C#N)cc1 + [H] (hydrogen atom) | 473 |
| C-H | C=[C]OC(C)C=Cc1ccc(C#N)cc1 + [H] (hydrogen atom) | 457 |
| C-H | C=COC(C)[C]=Cc1ccc(C#N)cc1 + [H] (hydrogen atom) | 456 |
| C-H | [CH2]C(C=Cc1ccc(C#N)cc1)OC=C + [H] (hydrogen atom) | 433 |
| C-H | C=COC(C)C=[C]c1ccc(C#N)cc1 + [H] (hydrogen atom) | 428 |
| C-O | [CH]=C (vinyl radical) + CC([O])C=Cc1ccc(C#N)cc1 | 426 |
| C-C | C=CO[CH]C + [CH]=Cc1ccc(C#N)cc1 | 411 |
| C-H | C=CO[C](C)C=Cc1ccc(C#N)cc1 + [H] (hydrogen atom) | 325 |
| C-C | C=CO[CH]C=Cc1ccc(C#N)cc1 + [CH3] (methyl radical) | 289 |
| C-O | C=C[O] + C[CH]C=Cc1ccc(C#N)cc1 | 193 |